Bond strengths, computed (isolated molecules, 298.15 K, some bonds left out, ±1.9 kJ/mol):

NC(=O)c1coc(S)n1:

| bond | radicals formed | bond dissociation enthalpy (kJ/mol) |
| --- | --- | --- |
| C-H | NC(=O)c1[c]oc(S)n1 + [H] | 517 |
| N-H | [NH]C(=O)c1coc(S)n1 + [H] | 484 |
| C-C | N[C]=O + Sc1n[c]co1 | 461 |
| C-N | [NH2] + O=[C]c1coc(S)n1 | 432 |
| C-S | NC(=O)c1co[c]n1 + [SH] | 393 |
| S-H | NC(=O)c1coc([S])n1 + [H] | 336 |

C=COC(=O)CN(C)C:

| bond | radicals formed | bond dissociation enthalpy (kJ/mol) |
| --- | --- | --- |
| C-H | [CH]=COC(=O)CN(C)C + [H] | 477 |
| C-H | C=[C]OC(=O)CN(C)C + [H] | 472 |
| C-H | [CH2]N(C)CC(=O)OC=C + [H] | 395 |
| C-C | C=CO[C]=O + [CH2]N(C)C | 351 |
| C-N | C=COC(=O)C[N]C + [CH3] | 336 |
| C-H | C=COC(=O)[CH]N(C)C + [H] | 334 |
| C-N | [CH2]C(=O)OC=C + C[N]C | 310 |
| C-O | C=C[O] + CN(C)C[C]=O | 310 |

C=CC(Cl)N=C=O:

| bond | radicals formed | bond dissociation enthalpy (kJ/mol) |
| --- | --- | --- |
| C-H | [CH]=CC(Cl)N=C=O + [H] | 471 |
| C-H | C=[C]C(Cl)N=C=O + [H] | 461 |
| C-C | [CH]=C + O=C=N[CH]Cl | 390 |
| C-H | C=C[C](Cl)N=C=O + [H] | 331 |
| C-N | C=C[CH]Cl + [N]=C=O | 312 |
| C-Cl | C=C[CH]N=C=O + [Cl] | 267 |

CSc1snnc1Br:

| bond | radicals formed | bond dissociation enthalpy (kJ/mol) |
| --- | --- | --- |
| C-H | [CH2]Sc1snnc1Br + [H] | 403 |
| C-S | C[S] + Brc1[c]snn1 | 387 |
| C-Br | CSc1[c]nns1 + [Br] | 344 |
| C-S | [CH3] + [S]c1snnc1Br | 280 |

OCC1CCN=N1:

| bond | radicals formed | bond dissociation enthalpy (kJ/mol) |
| --- | --- | --- |
| O-H | [O]CC1CCN=N1 + [H] | 446 |
| C-H | OCC1[CH]CN=N1 + [H] | 414 |
| C-H | O[CH]C1CCN=N1 + [H] | 404 |
| C-O | [OH] + [CH2]C1CCN=N1 | 401 |
| C-H | OCC1C[CH]N=N1 + [H] | 358 |
| C-H | OC[C]1CCN=N1 + [H] | 353 |
| C-C | [CH2]O + [CH]1CCN=N1 | 312 |

OOCC(F)F:

| bond | radicals formed | bond dissociation enthalpy (kJ/mol) |
| --- | --- | --- |
| C-F | OOC[CH]F + [F] | 502 |
| C-H | OOC[C](F)F + [H] | 426 |
| O-H | [O]OCC(F)F + [H] | 364 |
| C-O | [O]O + [CH2]C(F)F | 291 |
| O-O | [OH] + [O]CC(F)F | 186 |